# Conformers, computed (isolated molecules, atoms numbered as in the SMILES, hydrogens last, from a machine-learned potential, ±0.4 kJ/mol)

## C=C(C(=O)OC)[C@@H]1CN[C@H]2C[C@@H]3CCCCC[C@@H]3N[C@@H]2C1

conformer,shape,ΔE (kJ/mol)
1,C1-C2-C3-O4 -173°; C2-C3-O5-C6 -179°; C1-C2-C7-C8 15°; C2 on C7 equatorial; C11 on C10 equatorial; N19 on C20 equatorial; N9 on C10 equatorial; C13 on C12 axial; C17 on C18 equatorial; C21 on C20 equatorial,0.0
2,C1-C2-C3-O4 175°; C2-C3-O5-C6 179°; C1-C2-C7-C8 108°; C2 on C7 equatorial; C11 on C10 equatorial; N19 on C20 equatorial; N9 on C10 equatorial; C13 on C12 axial; C17 on C18 equatorial; C21 on C20 equatorial,15.6
3,C1-C2-C3-O4 179°; C2-C3-O5-C6 180°; C1-C2-C7-C8 -116°; C2 on C7 equatorial; C11 on C10 equatorial; N19 on C20 equatorial; N9 on C10 equatorial; C13 on C12 axial; C17 on C18 equatorial; C21 on C20 equatorial,19.4
4,C1-C2-C3-O4 12°; C2-C3-O5-C6 -180°; C1-C2-C7-C8 14°; C2 on C7 equatorial; C11 on C10 equatorial; N19 on C20 equatorial; N9 on C10 equatorial; C13 on C12 axial; C17 on C18 equatorial; C21 on C20 equatorial,20.8
5,C1-C2-C3-O4 176°; C2-C3-O5-C6 179°; C1-C2-C7-C8 107°,33.4

## C=C(C(=O)OC)[C@@H]1CNC[C@@H]2N[C@@H](NC(=O)Nc3ccco3)C[C@H]21

conformer,shape,ΔE (kJ/mol)
1,C1-C2-C3-O4 -179°; C2-C3-O5-C6 180°; C1-C2-C7-C8 -115°; N12-C13-N14-C15 -69°; C13-N14-C15-O16 -150°; C2 on C7 equatorial; N12 on C11 equatorial; C23 on C24 equatorial; hydrogen bond N17-H···N12 1.99 Å,0.0
2,C1-C2-C3-O4 179°; C2-C3-O5-C6 180°; C1-C2-C7-C8 99°; N12-C13-N14-C15 -65°; C13-N14-C15-O16 2°; C2 on C7 equatorial; N12 on C11 equatorial; C23 on C24 equatorial,1.0
3,C1-C2-C3-O4 -2°; C2-C3-O5-C6 180°; C1-C2-C7-C8 100°; N12-C13-N14-C15 -68°; C13-N14-C15-O16 6°; C2 on C7 equatorial; N12 on C11 equatorial; C23 on C24 equatorial,6.5
4,C1-C2-C3-O4 -2°; C2-C3-O5-C6 -180°; C1-C2-C7-C8 101°; N12-C13-N14-C15 -170°; C13-N14-C15-O16 -8°; C2 on C7 equatorial; N12 on C11 equatorial; C23 on C24 equatorial,9.3
5,C1-C2-C3-O4 -1°; C2-C3-O5-C6 180°; C1-C2-C7-C8 -114°; N12-C13-N14-C15 -161°; C13-N14-C15-O16 10°; C2 on C7 equatorial; N12 on C11 equatorial; C23 on C24 equatorial,23.7

## C=C(C(=O)OC)[C@@H]1CNC[C@H]2N[C@@H](NC(=O)Nc3ccco3)C[C@@H]21

conformer,shape,ΔE (kJ/mol)
1,C1-C2-C3-O4 -166°; C2-C3-O5-C6 -180°; C1-C2-C7-C8 25°; N12-C13-N14-C15 -161°; C13-N14-C15-O16 -7°; C2 on C7 axial; N12 on C11 equatorial; C23 on C24 equatorial,0.0
2,C1-C2-C3-O4 -169°; C2-C3-O5-C6 -179°; C1-C2-C7-C8 26°; N12-C13-N14-C15 -157°; C13-N14-C15-O16 -12°; C2 on C7 axial; N12 on C11 equatorial; C23 on C24 equatorial,2.9
3,C1-C2-C3-O4 -7°; C2-C3-O5-C6 -180°; C1-C2-C7-C8 107°; N12-C13-N14-C15 -160°; C13-N14-C15-O16 -11°; C2 on C7 axial; N12 on C11 equatorial; C23 on C24 equatorial,18.3
4,C1-C2-C3-O4 -165°; C2-C3-O5-C6 180°; C1-C2-C7-C8 21°; N12-C13-N14-C15 -170°; C13-N14-C15-O16 -1°,27.7
5,C1-C2-C3-O4 103°; C2-C3-O5-C6 -178°; C1-C2-C7-C8 -159°; N12-C13-N14-C15 64°; C13-N14-C15-O16 17°; C2 on C7 axial; N12 on C11 equatorial; C23 on C24 equatorial,33.7

## C=C(C(=O)OC)c1cnccc1Sc1ccnc2c(O)cncc12

conformer,shape,ΔE (kJ/mol)
1,C1-C2-C3-O4 17°; C2-C3-O5-C6 -178°; C1-C2-C7-C8 55°; C11-C12-S13-C14 68°; C12-S13-C14-C15 11°; hydrogen bond O20-H···N17 2.12 Å,0.0
2,C1-C2-C3-O4 -158°; C2-C3-O5-C6 -179°; C1-C2-C7-C8 56°; C11-C12-S13-C14 69°; C12-S13-C14-C15 15°; hydrogen bond O20-H···N17 2.11 Å,0.1
3,C1-C2-C3-O4 7°; C2-C3-O5-C6 -180°; C1-C2-C7-C8 103°; C11-C12-S13-C14 132°; C12-S13-C14-C15 126°; hydrogen bond O20-H···N17 2.11 Å,2.5
4,C1-C2-C3-O4 -163°; C2-C3-O5-C6 -179°; C1-C2-C7-C8 63°; C11-C12-S13-C14 25°; C12-S13-C14-C15 -119°; hydrogen bond O20-H···N17 2.13 Å,4.4

## C=C(C(=O)OC)c1csc2cccc(Cl)c12

conformer,shape,ΔE (kJ/mol)
1,C1-C2-C3-O4 -11°; C2-C3-O5-C6 177°; C1-C2-C7-C8 -59°,0.0
2,C1-C2-C3-O4 -161°; C2-C3-O5-C6 -179°; C1-C2-C7-C8 59°,3.4

## C=C(C(=O)Oc1cccc2ncccc12)C1CCCC1

conformer,shape,ΔE (kJ/mol)
1,C1-C2-C3-O4 -177°; C2-C3-O5-C6 -177°; C3-O5-C6-C7 -99°; C1-C2-C16-C17 115°,0.0
2,C1-C2-C3-O4 -167°; C2-C3-O5-C6 -174°; C3-O5-C6-C7 -98°; C1-C2-C16-C17 -111°,0.9
3,C1-C2-C3-O4 176°; C2-C3-O5-C6 179°; C3-O5-C6-C7 78°; C1-C2-C16-C17 116°,1.1
4,C1-C2-C3-O4 -178°; C2-C3-O5-C6 -177°; C3-O5-C6-C7 -98°; C1-C2-C16-C17 -13°,1.9
5,C1-C2-C3-O4 -12°; C2-C3-O5-C6 180°; C3-O5-C6-C7 101°; C1-C2-C16-C17 116°,2.2